Heats of reaction, calculated (isolated molecules, 298.15 K, machine-learned potential, ±0.03 eV):

reaction: type; heat of reaction (eV)
O=C(O)c1c[nH]cn1 + O[N+](=O)[O-] → O=C(O)c1nc[nH]c1[N+](=O)[O-] + O: nitration of the aromatic ring with nitric acid; -0.833
O=C(O)c1c[nH]cn1 + O[N+](=O)[O-] → O=C(O)c1c[nH]c([N+](=O)[O-])n1 + O: nitration of the aromatic ring with nitric acid; -1.029
O=C(O)c1c[nH]cn1 + C → Cc1c[nH]cn1 + O=CO: exchange of groups with methane; 0.432
O=C(O)c1c[nH]cn1 + CO → COC(=O)c1c[nH]cn1 + O: esterification with methanol; -0.127
O=C(O)c1ncc[nH]1 + CN → CNC(=O)c1ncc[nH]1 + O: condensation of the acid with methylamine; -0.460
O=C(O)c1ncc[nH]1 → c1c[nH]cn1 + O=C=O: loss of carbon dioxide; -0.075
O=C(O)c1ncc[nH]1 + CO → COC(=O)c1ncc[nH]1 + O: esterification with methanol; -0.125
O=C(O)c1ncc[nH]1 + O[N+](=O)[O-] → O=C(O)c1nc([N+](=O)[O-])c[nH]1 + O: nitration of the aromatic ring with nitric acid; -1.107
O=Cc1c[nH]c(F)n1 + O[N+](=O)[O-] → O=Cc1nc(F)[nH]c1[N+](=O)[O-] + O: nitration of the aromatic ring with nitric acid; -0.911
O=Cc1c[nH]c(F)n1 + CO → COC(O)c1c[nH]c(F)n1: addition of methanol to the carbonyl group; -0.365
O=Cc1c[nH]c(F)n1 + C → C=O + Cc1c[nH]c(F)n1: exchange of groups with methane; 0.493
O=Cc1c[nH]c(F)n1 + OO → O=C(O)c1c[nH]c(F)n1 + O: oxidation of the C(=O)-H group with hydrogen peroxide; -3.762